Conformers of CN(C)[C@@]12CCCO[C@H]1N[C@H](NC(=O)C[Si](C)(C)C)CC2, computed (isolated molecules, atoms numbered as in the SMILES, hydrogens last, machine-learned potential, ±0.4 kJ/mol)

| conformer | shape | energy above the lowest (kJ/mol) |
| --- | --- | --- |
| 1 | C1-N2-C4-C5 -92°; N10-C11-N12-C13 59°; C11-N12-C13-O14 3°; N12-C13-C15-Si16 85°; C13-C15-Si16-C17 -80°; N2 on C4 axial; C21 on C4 equatorial; N10 on C9 equatorial; N2 on C4 axial; C5 on C4 equatorial; O8 on C9 equatorial; N12 on C11 axial; hydrogen bond N10-H···O14 2.27 Å | 0.0 |
| 2 | C1-N2-C4-C5 82°; N10-C11-N12-C13 66°; C11-N12-C13-O14 -6°; N12-C13-C15-Si16 -108°; C13-C15-Si16-C17 46°; N2 on C4 axial; C21 on C4 equatorial; N10 on C9 equatorial; N2 on C4 axial; C5 on C4 equatorial; O8 on C9 equatorial; N12 on C11 axial | 8.5 |
| 3 | C1-N2-C4-C5 71°; N10-C11-N12-C13 163°; C11-N12-C13-O14 11°; N12-C13-C15-Si16 -87°; C13-C15-Si16-C17 75°; N2 on C4 axial; C21 on C4 equatorial; N10 on C9 equatorial; N2 on C4 axial; C5 on C4 equatorial; O8 on C9 equatorial; N12 on C11 axial | 12.8 |
| 4 | C1-N2-C4-C5 -57°; N10-C11-N12-C13 157°; C11-N12-C13-O14 14°; N12-C13-C15-Si16 87°; C13-C15-Si16-C17 172°; N2 on C4 axial; C21 on C4 equatorial; N10 on C9 equatorial; N2 on C4 axial; C5 on C4 equatorial; O8 on C9 equatorial; N12 on C11 axial | 15.1 |